# Acidities of N#CC(Cl)CO, computed (isolated molecules, 298.15 K, from a machine-learned potential, ±0.4 kcal/mol)

ion formed: atom, deprotonation enthalpy (kcal/mol)
- N#C[C-](Cl)CO: C, 353.7
- N#CC(Cl)C[O-]: O, 354.5